## Calculated conformers (gas phase, atoms numbered as in the SMILES, hydrogens last, machine-learned potential, ±0.4 kJ/mol)

### CC[SiH2]OCCF

conformer: shape, ΔE (kJ/mol)
1: C1-C2-Si3-O4 53°; C2-Si3-O4-C5 92°; Si3-O4-C5-C6 -94°; O4-C5-C6-F7 68°, 0.00
2: C1-C2-Si3-O4 -58°; C2-Si3-O4-C5 151°; Si3-O4-C5-C6 82°; O4-C5-C6-F7 -67°, 0.45
3: C1-C2-Si3-O4 178°; C2-Si3-O4-C5 98°; Si3-O4-C5-C6 -86°; O4-C5-C6-F7 69°, 0.62
4: C1-C2-Si3-O4 59°; C2-Si3-O4-C5 41°; Si3-O4-C5-C6 73°; O4-C5-C6-F7 -69°, 1.84
5: C1-C2-Si3-O4 59°; C2-Si3-O4-C5 179°; Si3-O4-C5-C6 -172°; O4-C5-C6-F7 70°, 2.70

18
CC[SiH2]OCCF conformer 1, 0.00 kJ/mol
C -0.72 1.72 -1.44
C -1.52 0.72 -0.60
Si -0.86 -1.01 -0.71
O 0.75 -1.12 -0.36
C 1.29 -1.37 0.91
C 1.63 -0.10 1.64
F 0.46 0.59 1.96
H -0.71 1.44 -2.49
H 0.32 1.77 -1.10
H -1.14 2.72 -1.36
H -2.56 0.69 -0.93
H -1.53 1.03 0.45
H -1.59 -1.91 0.22
H -0.99 -1.50 -2.09
H 0.59 -1.95 1.52
H 2.20 -1.95 0.79
H 2.23 0.56 1.01
H 2.16 -0.31 2.57

18
CC[SiH2]OCCF conformer 2, 0.45 kJ/mol
C 2.64 -0.18 0.75
C 1.60 0.78 1.32
Si -0.15 0.30 0.94
O -0.27 0.22 -0.71
C -1.16 -0.62 -1.40
C -2.54 -0.04 -1.48
F -3.09 -0.00 -0.21
H 2.49 -1.19 1.13
H 3.65 0.12 1.00
H 2.57 -0.23 -0.34
H 1.70 0.85 2.41
H 1.77 1.79 0.94
H -1.09 1.28 1.51
H -0.46 -1.05 1.48
H -1.21 -1.61 -0.93
H -0.77 -0.75 -2.42
H -2.51 0.98 -1.86
H -3.18 -0.66 -2.11

18
CC[SiH2]OCCF conformer 3, 0.62 kJ/mol
C -0.81 2.74 0.47
C -0.92 1.28 0.02
Si 0.04 0.15 1.14
O -0.09 -1.45 0.74
C 0.84 -2.17 -0.02
C 0.58 -2.04 -1.50
F 0.85 -0.74 -1.90
H -1.17 2.87 1.49
H -1.38 3.40 -0.18
H 0.23 3.08 0.45
H -1.97 0.97 0.02
H -0.56 1.16 -1.00
H -0.49 0.27 2.51
H 1.47 0.51 1.13
H 0.76 -3.23 0.25
H 1.86 -1.84 0.19
H 1.23 -2.71 -2.06
H -0.46 -2.25 -1.73

18
CC[SiH2]OCCF conformer 4, 1.84 kJ/mol
C -0.09 -1.61 -1.75
C 0.29 -1.63 -0.27
Si 1.43 -0.24 0.22
O 0.76 1.23 -0.10
C -0.58 1.60 0.11
C -0.91 1.76 1.57
F -0.87 0.52 2.19
H -0.60 -0.69 -2.03
H -0.76 -2.44 -2.01
H 0.79 -1.70 -2.38
H -0.61 -1.59 0.36
H 0.79 -2.56 -0.02
H 2.65 -0.27 -0.60
H 1.80 -0.36 1.64
H -1.26 0.86 -0.32
H -0.75 2.55 -0.39
H -1.91 2.17 1.70
H -0.18 2.40 2.07

### CN(CNS(=O)(=O)[C@H]1CCCCCN1)[C@H]1CC[C@@H]1F

1: C1-N2-C3-N4 -65°; N2-C3-N4-S5 146°; C3-N4-S5-O6 14°; N4-S5-C8-C9 -59°; C1-N2-C15-C16 -58°, 0.00
2: C1-N2-C3-N4 71°; N2-C3-N4-S5 -158°; C3-N4-S5-O6 -178°; N4-S5-C8-C9 178°; C1-N2-C15-C16 -170°, 1.39
3: C1-N2-C3-N4 -76°; N2-C3-N4-S5 -91°; C3-N4-S5-O6 1°; N4-S5-C8-C9 -74°; C1-N2-C15-C16 70°, 6.69
4: C1-N2-C3-N4 71°; N2-C3-N4-S5 104°; C3-N4-S5-O6 25°; N4-S5-C8-C9 -62°; C1-N2-C15-C16 -172°; hydrogen bond N14-H···N2 2.17 Å, 7.71
5: C1-N2-C3-N4 154°; N2-C3-N4-S5 -82°; C3-N4-S5-O6 -149°; N4-S5-C8-C9 78°; C1-N2-C15-C16 -168°; hydrogen bond N14-H···O7 2.25 Å, 13.94

### Cc1c(O)ncnc1O[C@H](F)CCc1ccccc1

1: C2-C3-O4-H23 -180°; N7-C8-O9-C10 -1°; C8-O9-C10-F11 -90°; O9-C10-C12-C13 -77°; C10-C12-C13-C14 68°, 0.00
2: C2-C3-O4-H23 -180°; N7-C8-O9-C10 -3°; C8-O9-C10-F11 -83°; O9-C10-C12-C13 -61°; C10-C12-C13-C14 -57°, 1.13
3: C2-C3-O4-H23 180°; N7-C8-O9-C10 2°; C8-O9-C10-F11 -168°; O9-C10-C12-C13 46°; C10-C12-C13-C14 -77°, 3.13
4: C2-C3-O4-H23 -179°; N7-C8-O9-C10 -9°; C8-O9-C10-F11 -75°; O9-C10-C12-C13 56°; C10-C12-C13-C14 175°, 5.08
5: C2-C3-O4-H23 -179°; N7-C8-O9-C10 -9°; C8-O9-C10-F11 -77°; O9-C10-C12-C13 178°; C10-C12-C13-C14 -179°, 5.33

### NNc1nc(/N=N/c2conn2)co1

1: H15-N1-N2-C3 29°; N1-N2-C3-N4 14°; N4-C5-N6-N7 0°; N6-N7-C8-C9 -1°, 0.00
2: H15-N1-N2-C3 30°; N1-N2-C3-N4 15°; N4-C5-N6-N7 -179°; N6-N7-C8-C9 1°, 4.33
3: H15-N1-N2-C3 35°; N1-N2-C3-N4 -155°; N4-C5-N6-N7 0°; N6-N7-C8-C9 -180°, 8.00
4: H15-N1-N2-C3 35°; N1-N2-C3-N4 -154°; N4-C5-N6-N7 179°; N6-N7-C8-C9 0°, 11.83

19
NNc1nc(/N=N/c2conn2)co1 conformer 1, 0.00 kJ/mol
N -2.08 2.15 2.75
N -2.82 1.39 1.83
C -2.13 0.75 0.85
N -0.86 0.55 0.78
C -0.73 -0.19 -0.39
N 0.45 -0.68 -0.94
N 1.48 -0.40 -0.28
C 2.63 -0.91 -0.87
C 2.86 -1.66 -1.99
O 4.16 -1.88 -2.10
N 4.77 -1.22 -0.95
N 3.86 -0.68 -0.29
C -1.94 -0.38 -0.97
O -2.87 0.23 -0.17
H -1.25 2.50 2.29
H -1.76 1.52 3.48
H -3.67 1.83 1.54
H 2.21 -2.06 -2.73
H -2.29 -0.87 -1.85

19
NNc1nc(/N=N/c2conn2)co1 conformer 2, 4.33 kJ/mol
N -1.77 2.20 3.28
N -1.45 0.82 3.37
C -0.97 0.22 2.25
N -0.51 0.78 1.18
C -0.12 -0.30 0.40
N 0.44 -0.07 -0.86
N 0.74 -1.13 -1.46
C 1.30 -0.88 -2.71
C 1.59 0.26 -3.40
O 2.11 -0.06 -4.56
N 2.15 -1.51 -4.60
N 1.68 -1.93 -3.52
C -0.37 -1.46 1.06
O -0.93 -1.13 2.26
H -2.05 2.40 2.33
H -0.92 2.71 3.44
H -2.14 0.29 3.87
H 1.46 1.30 -3.15
H -0.24 -2.50 0.83

19
NNc1nc(/N=N/c2conn2)co1 conformer 3, 8.00 kJ/mol
N 1.07 -3.72 -2.45
N 1.48 -2.49 -1.89
C 0.68 -1.85 -0.99
N 0.66 -0.58 -0.72
C -0.25 -0.51 0.33
N -0.66 0.63 1.00
N -0.12 1.69 0.59
C -0.53 2.83 1.27
C -0.11 4.09 1.01
O -0.71 4.93 1.84
N -1.58 4.09 2.67
N -1.44 2.92 2.31
C -0.74 -1.74 0.62
O -0.13 -2.63 -0.24
H 0.06 -3.72 -2.59
H 1.28 -4.45 -1.80
H 1.90 -1.87 -2.56
H 0.59 4.49 0.30
H -1.45 -2.12 1.32

19
NNc1nc(/N=N/c2conn2)co1 conformer 4, 11.83 kJ/mol
N 0.86 -4.47 1.02
N 0.99 -3.54 -0.03
C 0.65 -2.23 0.18
N 0.26 -1.37 -0.71
C 0.14 -0.20 0.02
N -0.26 0.97 -0.63
N -0.34 1.96 0.15
C -0.74 3.11 -0.51
C -1.05 3.39 -1.81
O -1.38 4.66 -1.91
N -1.26 5.21 -0.57
N -0.90 4.29 0.19
C 0.46 -0.42 1.33
O 0.79 -1.75 1.44
H 0.05 -4.25 1.59
H 1.67 -4.40 1.61
H 0.66 -3.89 -0.91
H -1.07 2.78 -2.69
H 0.48 0.17 2.21

### CCN(N)[C@H]1C[C@H](NC)SC[C@@]1(S)[P@@](CC(F)F)[C@H](Cl)C(C)(C)C

1: C1-C2-N3-N4 -173°; C2-N3-N4-H30 -44°; C2-N3-C5-C6 77°; C6-C7-N8-C9 163°; C11-C12-S13-H42 -38°; N3 on C5 axial; N8 on C7 equatorial; S13 on C12 axial; P14 on C12 equatorial, 0.00
2: C1-C2-N3-N4 -69°; C2-N3-N4-H30 -38°; C2-N3-C5-C6 68°; C6-C7-N8-C9 163°; C11-C12-S13-H42 -36°; N3 on C5 axial; N8 on C7 equatorial; S13 on C12 axial; P14 on C12 equatorial, 12.23
3: C1-C2-N3-N4 -71°; C2-N3-N4-H30 90°; C2-N3-C5-C6 59°; C6-C7-N8-C9 -46°; C11-C12-S13-H42 -43°; N3 on C5 axial; N8 on C7 equatorial; S13 on C12 axial; P14 on C12 equatorial, 12.83
4: C1-C2-N3-N4 61°; C2-N3-N4-H30 63°; C2-N3-C5-C6 109°; C6-C7-N8-C9 165°; C11-C12-S13-H42 56°; N3 on C5 equatorial; N8 on C7 axial; S13 on C12 equatorial; P14 on C12 axial, 16.20
5: C1-C2-N3-N4 65°; C2-N3-N4-H30 -158°; C2-N3-C5-C6 -39°; C6-C7-N8-C9 -45°; C11-C12-S13-H42 -32°; N3 on C5 axial; N8 on C7 equatorial; S13 on C12 axial; P14 on C12 equatorial, 28.23

### Nc1cc2ccc(C3CC3)cc2o1

1: H14-N1-C2-C3 24°; C6-C7-C8-C9 144°, 0.00
2: H14-N1-C2-C3 152°; C6-C7-C8-C9 -56°, 2.66